Acidities, calculated (gas phase, 298.15 K, from a machine-learned potential, ±0.4 kcal/mol)

**O=C(O)CNCC1CC1**

ion formed          atom  deprotonation enthalpy (kcal/mol)
O=C([O-])CNCC1CC1   O     340.0
O=C(O)[CH-]NCC1CC1  C     366.6

**O=C(O)NO**

ion formed   atom  deprotonation enthalpy (kcal/mol)
O=C([O-])NO  O     331.7
O=C(O)[N-]O  N     343.7